## Calculated effects of one substituent (isolated molecules, 298.15 K, ±0.5 kcal/mol)

### Bond dissociation enthalpy

| substituent | molecule | product | bond dissociation enthalpy (kcal/mol) |
| --- | --- | --- | --- |
| chloro | O=C(CF)NCCl | O=C([CH]F)NCCl + [H] | 95.1 |
| methoxycarbonyl | COC(=O)CNC(=O)CF | COC(=O)CNC(=O)[CH]F + [H] | 95.3 |
| amino | NCNC(=O)CF | NCNC(=O)[CH]F + [H] | 95.4 |
| hydroxymethyl | O=C(CF)NCCO | O=C([CH]F)NCCO + [H] | 95.6 |
| vinyl | C=CCNC(=O)CF | C=CCNC(=O)[CH]F + [H] | 95.6 |
| tert-butyl | CC(C)(C)CNC(=O)CF | CC(C)(C)CNC(=O)[CH]F + [H] | 95.6 |
| isopropyl | CC(C)CNC(=O)CF | CC(C)CNC(=O)[CH]F + [H] | 95.6 |
| cyano | N#CCNC(=O)CF | N#CCNC(=O)[CH]F + [H] | 95.5 |
| acetoxy | CC(=O)OCNC(=O)CF | CC(=O)OCNC(=O)[CH]F + [H] | 95.0 |
| formyl | O=CCNC(=O)CF | O=CCNC(=O)[CH]F + [H] | 95.2 |
| acetyl | CC(=O)CNC(=O)CF | CC(=O)CNC(=O)[CH]F + [H] | 95.3 |
| methyl | CCNC(=O)CF | CCNC(=O)[CH]F + [H] | 95.6 |

| substituent | molecule | product | bond dissociation enthalpy (kcal/mol) |
| --- | --- | --- | --- |
| ethynyl | C#CCOC(=S)CC#CC | C#C[CH2] + CC#CCC([O])=S | 47.3 |
| dimethylphosphino | CC#CCC(=S)OCP(C)C | CC#CCC([O])=S + [CH2]P(C)C | 56.2 |
| cyanomethyl | CC#CCC(=S)OCCC#N | CC#CCC([O])=S + [CH2]CC#N | 62.9 |
| chloro | CC#CCC(=S)OCCl | CC#CCC([O])=S + [CH2]Cl | 58.1 |
| mercapto | CC#CCC(=S)OCS | CC#CCC([O])=S + [CH2]S | 55.8 |
| H | CC#CCC(=S)OC | CC#CCC([O])=S + [CH3] | 60.4 |

### Deprotonation enthalpy

| substituent | molecule | product | deprotonation enthalpy (kcal/mol) |
| --- | --- | --- | --- |
| methylthio | CSCNc1cccc(CO)c1 | CSC[N-]c1cccc(CO)c1 | 353.3 |
| vinyl | C=CCNc1cccc(CO)c1 | C=CC[N-]c1cccc(CO)c1 | 358.1 |
| cyano | N#CCNc1cccc(CO)c1 | N#CC[N-]c1cccc(CO)c1 | 346.4 |
| acetamido | CC(=O)NCNc1cccc(CO)c1 | CC(=O)NC[N-]c1cccc(CO)c1 | 354.5 |
| dimethylamino | CN(C)CNc1cccc(CO)c1 | CN(C)C[N-]c1cccc(CO)c1 | 358.3 |
| mercapto | OCc1cccc(NCS)c1 | OCc1cccc([N-]CS)c1 | 353.1 |
| fluoro | OCc1cccc(NCF)c1 | OCc1cccc([N-]CF)c1 | 353.8 |
| methoxycarbonyl | COC(=O)CNc1cccc(CO)c1 | COC(=O)C[N-]c1cccc(CO)c1 | 357.8 |
| ethynyl | C#CCNc1cccc(CO)c1 | C#CC[N-]c1cccc(CO)c1 | 355.6 |
| phenyl | OCc1cccc(NCc2ccccc2)c1 | OCc1cccc([N-]Cc2ccccc2)c1 | 356.4 |
| acetyl | CC(=O)CNc1cccc(CO)c1 | CC(=O)C[N-]c1cccc(CO)c1 | 354.0 |
| acetoxy | CC(=O)OCNc1cccc(CO)c1 | CC(=O)OC[N-]c1cccc(CO)c1 | 354.2 |